Conformers, calculated (isolated molecules, atoms numbered as in the SMILES, hydrogens last, from a machine-learned potential, ±0.1 kcal/mol):

CO[C@](O)(CCC(=O)O)c1ccc(F)cc1

conformer	shape	ΔE (kcal/mol)
1	C1-O2-C3-O4 -56°; O2-C3-O4-H20 -78°; O2-C3-C5-C6 39°; C3-C5-C6-C7 69°; C5-C6-C7-O8 -14°; hydrogen bond O4-H···O8 1.80 Å	0.00
2	C1-O2-C3-O4 -54°; O2-C3-O4-H20 -51°; O2-C3-C5-C6 78°; C3-C5-C6-C7 -47°; C5-C6-C7-O8 91°; hydrogen bond O4-H···O8 1.99 Å	1.76
3	C1-O2-C3-O4 -60°; O2-C3-O4-H20 -58°; O2-C3-C5-C6 -179°; C3-C5-C6-C7 -177°; C5-C6-C7-O8 -1°	2.50
4	C1-O2-C3-O4 -56°; O2-C3-O4-H20 -51°; O2-C3-C5-C6 76°; C3-C5-C6-C7 -55°; C5-C6-C7-O8 -84°	3.33
5	C1-O2-C3-O4 64°; O2-C3-O4-H20 59°; O2-C3-C5-C6 -176°; C3-C5-C6-C7 -177°; C5-C6-C7-O8 -3°	3.57

CO[C@](O)(CCC(C)=O)C(=O)O

conformer	shape	ΔE (kcal/mol)
1	C1-O2-C3-O4 -62°; O2-C3-O4-H16 -88°; O2-C3-C5-C6 44°; C3-C5-C6-C7 73°; C5-C6-C7-C8 164°; hydrogen bond O4-H···O9 1.73 Å; hydrogen bond O12-H···O4 1.84 Å	0.00
2	C1-O2-C3-O4 -60°; O2-C3-O4-H16 111°; O2-C3-C5-C6 3°; C3-C5-C6-C7 -68°; C5-C6-C7-C8 169°; hydrogen bond O4-H···O11 1.95 Å; hydrogen bond O12-H···O9 1.71 Å	0.38
3	C1-O2-C3-O4 -60°; O2-C3-O4-H16 -54°; O2-C3-C5-C6 79°; C3-C5-C6-C7 -45°; C5-C6-C7-C8 -88°; hydrogen bond O4-H···O9 1.90 Å; hydrogen bond O12-H···O4 1.87 Å	3.05
4	C1-O2-C3-O4 -60°; O2-C3-O4-H16 115°; O2-C3-C5-C6 163°; C3-C5-C6-C7 74°; C5-C6-C7-C8 -173°; hydrogen bond O4-H···O11 1.99 Å	3.38
5	C1-O2-C3-O4 -51°; O2-C3-O4-H16 128°; O2-C3-C5-C6 67°; C3-C5-C6-C7 179°; C5-C6-C7-C8 -178°; hydrogen bond O4-H···O11 2.05 Å; hydrogen bond O12-H···O2 2.17 Å	3.97

CO[C@](O)(CCC(C)=O)C(N)=O

conformer	shape	ΔE (kcal/mol)
1	C1-O2-C3-O4 -59°; O2-C3-O4-H16 111°; O2-C3-C5-C6 8°; C3-C5-C6-C7 -70°; C5-C6-C7-C8 159°; hydrogen bond O4-H···O12 1.90 Å; hydrogen bond N11-H···O9 1.93 Å	0.00
2	C1-O2-C3-O4 -64°; O2-C3-O4-H16 -81°; O2-C3-C5-C6 37°; C3-C5-C6-C7 67°; C5-C6-C7-C8 174°; hydrogen bond O4-H···O9 1.78 Å	0.10
3	C1-O2-C3-O4 -63°; O2-C3-O4-H16 -91°; O2-C3-C5-C6 174°; C3-C5-C6-C7 -84°; C5-C6-C7-C8 -168°; hydrogen bond O4-H···O9 1.90 Å	1.32
4	C1-O2-C3-O4 58°; O2-C3-O4-H16 121°; O2-C3-C5-C6 -172°; C3-C5-C6-C7 82°; C5-C6-C7-C8 -157°; hydrogen bond O4-H···O12 2.03 Å	2.18
5	C1-O2-C3-O4 58°; O2-C3-O4-H16 108°; O2-C3-C5-C6 -170°; C3-C5-C6-C7 -177°; C5-C6-C7-C8 -179°; hydrogen bond O4-H···O12 2.00 Å	2.61

CO[C@](O)(CCC(C)=O)S(C)(=O)=O

conformer	shape	ΔE (kcal/mol)
1	C1-O2-C3-O4 -52°; O2-C3-O4-H17 -91°; O2-C3-C5-C6 45°; C3-C5-C6-C7 73°; C5-C6-C7-C8 164°; hydrogen bond O4-H···O9 1.74 Å	0.00
2	C1-O2-C3-O4 -34°; O2-C3-O4-H17 -130°; O2-C3-C5-C6 65°; C3-C5-C6-C7 85°; C5-C6-C7-C8 161°; hydrogen bond O4-H···O9 1.79 Å	1.47
3	C1-O2-C3-O4 48°; O2-C3-O4-H17 72°; O2-C3-C5-C6 157°; C3-C5-C6-C7 -78°; C5-C6-C7-C8 151°; hydrogen bond O4-H···O13 2.09 Å	1.48
4	C1-O2-C3-O4 -39°; O2-C3-O4-H17 84°; O2-C3-C5-C6 50°; C3-C5-C6-C7 -83°; C5-C6-C7-C8 147°; hydrogen bond O4-H···O13 2.13 Å	1.56
5	C1-O2-C3-O4 -37°; O2-C3-O4-H17 83°; O2-C3-C5-C6 169°; C3-C5-C6-C7 177°; C5-C6-C7-C8 176°; hydrogen bond O4-H···O13 2.11 Å	1.97

CO[C@](O)(CCC(C)=O)[S@](C)=O

conformer	shape	ΔE (kcal/mol)
1	C1-O2-C3-O4 -38°; O2-C3-O4-H16 91°; O2-C3-C5-C6 51°; C3-C5-C6-C7 -82°; C5-C6-C7-C8 140°; hydrogen bond O4-H···O12 1.96 Å	0.00
2	C1-O2-C3-O4 59°; O2-C3-O4-H16 140°; O2-C3-C5-C6 -178°; C3-C5-C6-C7 85°; C5-C6-C7-C8 -159°; hydrogen bond O4-H···O12 1.90 Å	0.61
3	C1-O2-C3-O4 61°; O2-C3-O4-H16 147°; O2-C3-C5-C6 -48°; C3-C5-C6-C7 176°; C5-C6-C7-C8 175°; hydrogen bond O4-H···O12 1.94 Å	0.89
4	C1-O2-C3-O4 52°; O2-C3-O4-H16 79°; O2-C3-C5-C6 176°; C3-C5-C6-C7 179°; C5-C6-C7-C8 176°; hydrogen bond O4-H···O12 1.93 Å	1.30
5	C1-O2-C3-O4 -29°; O2-C3-O4-H16 91°; O2-C3-C5-C6 66°; C3-C5-C6-C7 -66°; C5-C6-C7-C8 -56°; hydrogen bond O4-H···O12 1.90 Å	1.40

CO[C@](O)(CCC(C)=O)[S@@](C)=O

conformer	shape	ΔE (kcal/mol)
1	C1-O2-C3-O4 -48°; O2-C3-O4-H16 92°; O2-C3-C5-C6 -30°; C3-C5-C6-C7 -65°; C5-C6-C7-C8 165°; hydrogen bond O4-H···O12 1.76 Å	0.00
2	C1-O2-C3-O4 -50°; O2-C3-O4-H16 93°; O2-C3-C5-C6 60°; C3-C5-C6-C7 178°; C5-C6-C7-C8 179°; hydrogen bond O4-H···O12 1.83 Å	0.54
3	C1-O2-C3-O4 -38°; O2-C3-O4-H16 -144°; O2-C3-C5-C6 72°; C3-C5-C6-C7 85°; C5-C6-C7-C8 161°; hydrogen bond O4-H···O9 1.82 Å	2.80
4	C1-O2-C3-O4 176°; O2-C3-O4-H16 75°; O2-C3-C5-C6 57°; C3-C5-C6-C7 -177°; C5-C6-C7-C8 -173°; hydrogen bond O4-H···O12 1.92 Å	2.81
5	C1-O2-C3-O4 -180°; O2-C3-O4-H16 -114°; O2-C3-C5-C6 51°; C3-C5-C6-C7 82°; C5-C6-C7-C8 161°; hydrogen bond O4-H···O9 1.78 Å	3.14